Calculated enthalpies of isomers (gas phase, 298.15 K, machine-learned potential, ±0.009 eV):

C6H10O2S

isomer: relative enthalpy (eV)
- CSC/C=C\C(=O)CO: 0.039
- CSC/C=C/C(=O)CO: 0.000

C9H14O2

- C=C(CO/C=C/C1CC1)OC: 0.025
- C=C(CO/C=C\C1CC1)OC: 0.000